# Computed enthalpies of homolysis (isolated molecules, 298.15 K, ±2 kJ/mol)

## CSN1CCC(C2CC2)C1

bond: radicals formed | enthalpy of homolysis (kJ/mol)
C-S: methyl radical ([CH3]) + [S]N1CCC(C2CC2)C1 | 228
N-S: C[S] + C1CC(C2CC2)C[N]1 | 242
C-C: CSN1C[CH]CC1 + [CH]1CC1 | 399
C-H: [CH2]SN1CCC(C2CC2)C1 + hydrogen atom ([H]) | 392
C-H: CSN1[CH]CC(C2CC2)C1 + hydrogen atom ([H]) | 375
C-H: CSN1C[CH]C(C2CC2)C1 + hydrogen atom ([H]) | 408
C-H: CSN1CC[C](C2CC2)C1 + hydrogen atom ([H]) | 394
C-H: CSN1CCC([C]2CC2)C1 + hydrogen atom ([H]) | 443
C-H: CSN1CCC(C2[CH]C2)C1 + hydrogen atom ([H]) | 451
C-H: CSN1[CH]C(C2CC2)CC1 + hydrogen atom ([H]) | 379

## CSN1CCC(C=O)C1

C-S: methyl radical ([CH3]) + O=CC1CCN([S])C1 | 241
N-S: C[S] + O=CC1CC[N]C1 | 248
C-C: CSN1C[CH]CC1 + formyl radical ([CH]=O) | 340
C-H: [CH2]SN1CCC(C=O)C1 + hydrogen atom ([H]) | 396
C-H: CSN1[CH]CC(C=O)C1 + hydrogen atom ([H]) | 380
C-H: CSN1C[CH]C(C=O)C1 + hydrogen atom ([H]) | 410
C-H: CSN1CC[C](C=O)C1 + hydrogen atom ([H]) | 369
C-H: CSN1CCC([C]=O)C1 + hydrogen atom ([H]) | 377
C-H: CSN1[CH]C(C=O)CC1 + hydrogen atom ([H]) | 378